Deprotonation enthalpies (computed, isolated molecules, 298.15 K, ±2 kJ/mol)

O=C(O)C1C=C(c2ccc([N+](=O)[O-])cc2)C1

ion formed: atom, deprotonation enthalpy (kJ/mol)
O=C([O-])C1C=C(c2ccc([N+](=O)[O-])cc2)C1: O, 1400.3
O=C(O)[C-]1C=C(c2ccc([N+](=O)[O-])cc2)C1: C, 1409.0

COC1CCC(C(=O)O)C1

COC1CCC(C(=O)[O-])C1: O, 1435.2
COC1CC[C-](C(=O)O)C1: C, 1535.0

CCc1ccc2ccc(S)nc2c1

CCc1ccc2ccc([S-])nc2c1: S, 1406.7

O=[N+]([O-])Cc1cccs1

O=[N+]([O-])[CH-]c1cccs1: C, 1411.3

CC(=O)Nc1ccc2ccc(C3CC3)cc2n1

CC(=O)[N-]c1ccc2ccc(C3CC3)cc2n1: N, 1457.7
[CH2-]C(=O)Nc1ccc2ccc(C3CC3)cc2n1: C, 1513.5

O=C(O)C1CC2CCCC1C2

O=C([O-])C1CC2CCCC1C2: O, 1441.3
O=C(O)[C-]1CC2CCCC1C2: C, 1539.5

[O-][O+]=CCCO

[O-][O+]=C[CH-]CO: C, 1395.1

C=CCC(N)[SiH3]

C=CCC([NH-])[SiH3]: N, 1606.2

CN(C)c1[nH]nnc1Cl

CN(C)c1[n-]nnc1Cl: N, 1384.8